## Calculated reaction enthalpies from bond strengths (gas phase, 298.15 K, bond dissociation enthalpies in kcal/mol, ±0.5 kcal/mol)

CCCC(C)(C)C(C)(C)C + hydrogen peroxide (OO) → CC(C)(C)C(C)(C)O + 1-propanol (CCCO): ΔH -56.9 kcal/mol
  broken: C-C in CCCC(C)(C)C(C)(C)C 82.1, O-O in hydrogen peroxide (OO) 50.1
  formed: C-O in CC(C)(C)C(C)(C)O 95.1, C-O in 1-propanol (CCCO) 94.0

CCCC(C)(C)C(F)(F)F + chlorine (ClCl) → chloromethane (CCl) + CC(C)(CCCl)C(F)(F)F: ΔH -20.2 kcal/mol
  broken: C-C in CCCC(C)(C)C(F)(F)F 89.1, Cl-Cl in chlorine (ClCl) 57.8
  formed: C-Cl in chloromethane (CCl) 83.6, C-Cl in CC(C)(CCCl)C(F)(F)F 83.5